Vibrations (computed, isolated molecules, harmonic)

NC[C@@H]1CC[C@@H](N)C[C@H]1C(F)(F)F, C8H15F3N2

Frequencies (harmonic, cm-1): 53, 76, 117, 135, 178, 211, 223, 238, 255, 284, 293, 328, 335, 390, 430, 448, 498, 515, 565, 583, 666, 700, 794, 839, 854, 865, 876, 907, 924, 979, 993, 1010, 1066, 1075, 1104, 1105, 1111, 1135, 1142, 1171, 1192, 1229, 1258, 1262, 1280, 1295, 1311, 1331, 1333, 1350, 1360, 1384, 1395, 1411, 1422, 1430, 1436, 1493, 1501, 1510, 1517, 1657, 1668, 2945, 3021, 3025, 3034, 3037, 3041, 3053, 3069, 3078, 3087, 3097, 3494, 3524, 3580, 3606
Zero-point energy: 6.521 eV
Entropy at 298.15 K (vibrations below 60 cm^-1 counted as 60): 463.9 J/(mol K)
Rotational constants (GHz): 1.007, 0.648, 0.455

NC[C@@H]1CC[C@H](N)C[C@H]1C(F)(F)F, C8H15F3N2

Frequencies (harmonic, cm-1): 54, 69, 111, 135, 199, 212, 223, 233, 252, 275, 293, 338, 381, 416, 432, 448, 486, 552, 569, 604, 675, 721, 792, 828, 838, 861, 867, 909, 923, 956, 975, 1002, 1040, 1065, 1080, 1115, 1119, 1128, 1138, 1170, 1183, 1210, 1244, 1264, 1273, 1298, 1318, 1332, 1336, 1358, 1383, 1384, 1391, 1398, 1420, 1425, 1433, 1485, 1499, 1511, 1516, 1661, 1667, 3018, 3029, 3031, 3036, 3038, 3054, 3056, 3078, 3082, 3093, 3096, 3500, 3523, 3586, 3605
Zero-point energy: 6.528 eV
Entropy at 298.15 K (vibrations below 60 cm^-1 counted as 60): 462.3 J/(mol K)
Rotational constants (GHz): 1.010, 0.671, 0.509

O[C@@H]1[C@@H]2CCO[C@H]12, C5H8O2

Frequencies (harmonic, cm-1): 145, 224, 285, 444, 532, 625, 647, 729, 772, 790, 870, 921, 971, 984, 1019, 1063, 1077, 1103, 1135, 1142, 1204, 1236, 1257, 1298, 1331, 1339, 1364, 1394, 1449, 1498, 1525, 3030, 3069, 3117, 3130, 3179, 3188, 3203, 3752
Zero-point energy: 3.474 eV
Entropy at 298.15 K (vibrations below 60 cm^-1 counted as 60): 320.8 J/(mol K)
Rotational constants (GHz): 4.410, 2.766, 2.587

O=C(N[C@@H]1CO[C@@H]2SCN[C@@H]21)c1cnn[nH]1, C8H11N5O2S

Frequencies (harmonic, cm-1): 27, 42, 60, 70, 105, 168, 189, 212, 226, 261, 335, 396, 429, 465, 490, 557, 566, 607, 642, 652, 672, 695, 725, 740, 785, 803, 833, 840, 857, 894, 940, 961, 974, 994, 1010, 1054, 1065, 1091, 1093, 1115, 1135, 1159, 1174, 1205, 1219, 1220, 1237, 1252, 1273, 1300, 1305, 1330, 1352, 1361, 1373, 1388, 1408, 1461, 1484, 1505, 1527, 1535, 1610, 1724, 3019, 3073, 3074, 3116, 3133, 3146, 3163, 3269, 3544, 3568, 3641
Zero-point energy: 5.760 eV
Entropy at 298.15 K (vibrations below 60 cm^-1 counted as 60): 489.3 J/(mol K)
Rotational constants (GHz): 1.187, 0.242, 0.215

O=C(N[C@@H]1CO[C@@H]2SCN[C@H]21)c1cnn[nH]1, C8H11N5O2S

Frequencies (harmonic, cm-1): 37, 38, 54, 77, 104, 139, 155, 197, 205, 235, 302, 341, 398, 419, 470, 476, 514, 552, 587, 634, 644, 668, 685, 739, 781, 849, 853, 856, 865, 901, 949, 981, 992, 1036, 1050, 1067, 1088, 1094, 1095, 1109, 1142, 1160, 1187, 1205, 1209, 1215, 1246, 1271, 1291, 1310, 1340, 1346, 1355, 1370, 1375, 1382, 1435, 1460, 1490, 1506, 1511, 1541, 1610, 1728, 2976, 3026, 3047, 3078, 3091, 3145, 3161, 3270, 3497, 3629, 3640
Zero-point energy: 5.733 eV
Entropy at 298.15 K (vibrations below 60 cm^-1 counted as 60): 499.6 J/(mol K)
Rotational constants (GHz): 1.373, 0.202, 0.183

O=C(N[C@@H]1CO[C@H]2SCN[C@@H]12)c1cnn[nH]1, C8H11N5O2S

Frequencies (harmonic, cm-1): 28, 32, 49, 69, 82, 150, 181, 215, 237, 292, 341, 378, 414, 441, 466, 487, 532, 606, 635, 668, 694, 710, 734, 740, 780, 785, 834, 854, 861, 881, 940, 955, 960, 977, 994, 1025, 1064, 1068, 1091, 1096, 1139, 1148, 1167, 1193, 1206, 1217, 1230, 1244, 1270, 1287, 1304, 1320, 1335, 1360, 1372, 1382, 1411, 1460, 1491, 1508, 1526, 1547, 1609, 1730, 3045, 3076, 3118, 3128, 3130, 3135, 3145, 3269, 3550, 3623, 3640
Zero-point energy: 5.745 eV
Entropy at 298.15 K (vibrations below 60 cm^-1 counted as 60): 493.3 J/(mol K)
Rotational constants (GHz): 1.410, 0.219, 0.204